## Electron affinities of radicals (computed, isolated molecules, 298.15 K, ±0.5 kcal/mol)

radical	anion	electron affinity (kcal/mol)
[N-]=[N+]=C[CH]C(=O)NCF	[N-]=[N+]=C[CH-]C(=O)NCF	35.9
[N-]=[N+]=CCC(=O)[N]CF	[N-]=[N+]=CCC(=O)[N-]CF	78.1
[O]B(O)C1CCOC1F	[O-]B(O)C1CCOC1F	78.9
[S]c1cnc(Br)nc1	[S-]c1cnc(Br)nc1	72.4
CS[N]C(=O)O	CS[N-]C(=O)O	55.3
CSNC([O])=O	CSNC(=O)[O-]	84.0
[CH2]C(=O)OC=CP	[CH2-]C(=O)OC=CP	54.2
O=C1OCC[C]1F	O=C1OCC[C-]1F	39.6
[NH]C(N)C(=O)NCCO	[NH-]C(N)C(=O)NCCO	47.2
N[C](N)C(=O)NCCO	N[C-](N)C(=O)NCCO	27.2
NC(N)C(=O)[N]CCO	NC(N)C(=O)[N-]CCO	77.4
NC(N)C(=O)NCC[O]	NC(N)C(=O)NCC[O-]	57.2
[C]#CCC=CNCC=C	[C-]#CCC=CNCC=C	73.3
C#CCC=C[N]CC=C	C#CCC=C[N-]CC=C	34.1